# Bonds broken and formed (computed, gas phase, 298.15 K, bond dissociation enthalpies in kcal/mol, ±0.5 kcal/mol)

C=C(C)C=CC(=O)O + Cl -> C=C(C)C=CCl + O=CO; broken C-C in C=C(C)C=CC(=O)O 105.9, Cl-H in Cl 103.0; formed C-Cl in C=C(C)C=CCl 95.1, C-H in O=CO 98.4; ΔH 208.9 - 193.5 = 15.4 kcal/mol

C=C(C)C=CN + S -> C=C(C)C=C(N)S + [H][H]; broken C-H in C=C(C)C=CN 106.9, S-H in S 90.9; formed C-S in C=C(C)C=C(N)S 80.9, H-H in [H][H] 104.1; ΔH 197.8 - 185.0 = 12.8 kcal/mol